**Conformers of CC(=O)[C@H](C)CC[N+](=O)[O-], computed (isolated molecules, atoms numbered as in the SMILES, hydrogens last, ±0.4 kJ/mol)**

| conformer | shape | energy above the lowest (kJ/mol) |
| --- | --- | --- |
| 1 | C1-C2-C4-C5 -88°; C2-C4-C6-C7 -58°; C4-C6-C7-N8 -55°; C6-C7-N8-O9 -81° | 0.00 |
| 2 | C1-C2-C4-C5 -87°; C2-C4-C6-C7 179°; C4-C6-C7-N8 56°; C6-C7-N8-O9 67° | 7.77 |
| 3 | C1-C2-C4-C5 -89°; C2-C4-C6-C7 -81°; C4-C6-C7-N8 61°; C6-C7-N8-O9 92° | 9.04 |
| 4 | C1-C2-C4-C5 -65°; C2-C4-C6-C7 -64°; C4-C6-C7-N8 -169°; C6-C7-N8-O9 90° | 11.56 |
| 5 | C1-C2-C4-C5 -144°; C2-C4-C6-C7 54°; C4-C6-C7-N8 -84°; C6-C7-N8-O9 -13° | 12.66 |